# Computed bond dissociation enthalpy by substituent (isolated molecules, 298.15 K, from a machine-learned potential, ±2 kJ/mol)

substituent: molecule | product | bond dissociation enthalpy (kJ/mol)
cyano: CCC(O)CC#N | [CH2]C + N#CC[CH]O | 368.6
tert-butyl: CCC(O)CC(C)(C)C | [CH2]C + CC(C)(C)C[CH]O | 352.6
aminomethyl: CCC(O)CCN | [CH2]C + NCC[CH]O | 353.0
bromo: CCC(O)CBr | [CH2]C + O[CH]CBr | 348.9
hydroxy: CCC(O)CO | [CH2]C + O[CH]CO | 358.2
methylthio: CCC(O)CSC | [CH2]C + CSC[CH]O | 355.7
formyl: CCC(O)CC=O | [CH2]C + O=CC[CH]O | 361.3
methoxy: CCC(O)COC | [CH2]C + COC[CH]O | 361.7
mercapto: CCC(O)CS | [CH2]C + O[CH]CS | 358.5
acetyl: CCC(O)CC(C)=O | [CH2]C + CC(=O)C[CH]O | 359.8
chloro: CCC(O)CCl | [CH2]C + O[CH]CCl | 358.6
cyclopropyl: CCC(O)CC1CC1 | [CH2]C + O[CH]CC1CC1 | 359.9

carbamoyl: C#Cc1ccnc(C(N)=O)n1 | C#Cc1c[c]nc(C(N)=O)n1 + [H] | 448.1
methylsulfonyl: C#Cc1ccnc(S(C)(=O)=O)n1 | C#Cc1c[c]nc(S(C)(=O)=O)n1 + [H] | 453.0
amino: C#Cc1ccnc(N)n1 | C#Cc1c[c]nc(N)n1 + [H] | 447.2
tert-butyl: C#Cc1ccnc(C(C)(C)C)n1 | C#Cc1c[c]nc(C(C)(C)C)n1 + [H] | 444.2
phenyl: C#Cc1ccnc(-c2ccccc2)n1 | C#Cc1c[c]nc(-c2ccccc2)n1 + [H] | 445.5
chloro: C#Cc1ccnc(Cl)n1 | C#Cc1c[c]nc(Cl)n1 + [H] | 451.7
dimethylamino: C#Cc1ccnc(N(C)C)n1 | C#Cc1c[c]nc(N(C)C)n1 + [H] | 443.5
nitro: C#Cc1ccnc([N+](=O)[O-])n1 | C#Cc1c[c]nc([N+](=O)[O-])n1 + [H] | 454.3
ethyl: C#Cc1ccnc(CC)n1 | C#Cc1c[c]nc(CC)n1 + [H] | 446.1
hydroxy: C#Cc1ccnc(O)n1 | C#Cc1c[c]nc(O)n1 + [H] | 449.6
aminomethyl: C#Cc1ccnc(CN)n1 | C#Cc1c[c]nc(CN)n1 + [H] | 446.0
bromo: C#Cc1ccnc(Br)n1 | C#Cc1c[c]nc(Br)n1 + [H] | 451.6

aminomethyl: NCC(N)CC1CCC1 | [NH]C(CN)CC1CCC1 + [H] | 419.3
chloromethyl: NC(CCl)CC1CCC1 | [NH]C(CCl)CC1CCC1 + [H] | 425.6
4-aminophenyl: Nc1ccc(C(N)CC2CCC2)cc1 | [NH]C(CC1CCC1)c1ccc(N)cc1 + [H] | 421.4
4-fluorophenyl: NC(CC1CCC1)c1ccc(F)cc1 | [NH]C(CC1CCC1)c1ccc(F)cc1 + [H] | 423.2
H: NCCC1CCC1 | [NH]CCC1CCC1 + [H] | 415.0
vinyl: C=CC(N)CC1CCC1 | C=CC([NH])CC1CCC1 + [H] | 422.9